Vibrations, calculated (gas phase, harmonic)

FC[C@@H]1C[C@@H]1/C=C/Br, C6H8BrF

Vibrational wavenumbers, cm⁻¹: 46, 94, 118, 163, 222, 266, 300, 425, 467, 570, 754, 792, 806, 846, 886, 942, 966, 1021, 1049, 1069, 1078, 1120, 1140, 1194, 1227, 1237, 1292, 1317, 1375, 1410, 1453, 1504, 1516, 1666, 3062, 3114, 3148, 3155, 3172, 3182, 3220, 3240
Zero-point energy: 79.5 kcal/mol
Entropy at 298.15 K (vibrations below 60 cm^-1 counted as 60): 395.8 J/(mol K)
Rotational constants (GHz): 2.656, 0.552, 0.488

FC[C@@H]1C[C@@H]1/C=C\Br, C6H8BrF

Vibrational wavenumbers, cm⁻¹: 24, 89, 116, 145, 223, 312, 360, 446, 537, 572, 662, 737, 825, 852, 909, 917, 943, 984, 1055, 1061, 1070, 1136, 1142, 1198, 1233, 1259, 1292, 1318, 1384, 1408, 1456, 1504, 1520, 1671, 3062, 3114, 3143, 3155, 3176, 3195, 3235, 3240
Zero-point energy: 79.6 kcal/mol
Entropy at 298.15 K (vibrations below 60 cm^-1 counted as 60): 394.0 J/(mol K)
Rotational constants (GHz): 3.902, 0.465, 0.457

FC[C@@H]1C[C@H]1/C=C/Br, C6H8BrF

Vibrational wavenumbers, cm⁻¹: 56, 88, 112, 140, 204, 254, 323, 414, 450, 534, 751, 785, 817, 869, 904, 958, 964, 1002, 1052, 1078, 1095, 1115, 1136, 1205, 1232, 1234, 1287, 1317, 1352, 1401, 1458, 1512, 1517, 1669, 3051, 3105, 3146, 3152, 3170, 3176, 3222, 3242
Zero-point energy: 79.4 kcal/mol
Entropy at 298.15 K (vibrations below 60 cm^-1 counted as 60): 399.3 J/(mol K)
Rotational constants (GHz): 4.471, 0.398, 0.377

FC[C@@H]1C[C@@H]1/C=C\C(F)F, C7H9F3

Vibrational wavenumbers, cm⁻¹: 26, 59, 76, 137, 158, 233, 253, 353, 398, 421, 493, 550, 619, 682, 758, 802, 849, 876, 942, 1003, 1014, 1036, 1047, 1076, 1094, 1111, 1125, 1139, 1152, 1196, 1226, 1253, 1292, 1361, 1376, 1390, 1406, 1452, 1466, 1507, 1518, 1716, 3060, 3114, 3138, 3145, 3151, 3158, 3184, 3191, 3239
Zero-point energy: 94.4 kcal/mol
Entropy at 298.15 K (vibrations below 60 cm^-1 counted as 60): 417.7 J/(mol K)
Rotational constants (GHz): 2.635, 0.629, 0.608

FC[C@@H]1C[C@H]1/C=C/C(F)F, C7H9F3

Vibrational wavenumbers, cm⁻¹: 26, 69, 89, 107, 120, 191, 286, 299, 391, 420, 477, 511, 595, 607, 815, 827, 877, 906, 945, 987, 1003, 1051, 1075, 1083, 1086, 1110, 1122, 1131, 1184, 1206, 1233, 1281, 1288, 1333, 1356, 1373, 1404, 1429, 1461, 1514, 1517, 1733, 3052, 3104, 3107, 3142, 3153, 3158, 3178, 3189, 3244
Zero-point energy: 94.1 kcal/mol
Entropy at 298.15 K (vibrations below 60 cm^-1 counted as 60): 423.8 J/(mol K)
Rotational constants (GHz): 3.292, 0.448, 0.434

FC[C@@H]1C[C@H]1/C=C\C(F)F, C7H9F3

Vibrational wavenumbers, cm⁻¹: 22, 38, 80, 108, 166, 189, 306, 326, 361, 421, 470, 537, 583, 658, 778, 828, 888, 902, 923, 990, 1002, 1052, 1065, 1073, 1078, 1085, 1110, 1142, 1200, 1206, 1227, 1278, 1289, 1325, 1372, 1378, 1409, 1451, 1481, 1512, 1518, 1724, 3051, 3107, 3124, 3146, 3150, 3174, 3185, 3193, 3243
Zero-point energy: 94.2 kcal/mol
Entropy at 298.15 K (vibrations below 60 cm^-1 counted as 60): 422.6 J/(mol K)
Rotational constants (GHz): 3.114, 0.465, 0.439